Calculated bonds broken and formed (isolated molecules, 298.15 K, bond dissociation enthalpies in kJ/mol, ±2 kJ/mol)

CSC1C=CNC=C1 + methane, C -> CC1C=CNC=C1 + methanethiol, CS; broken C-S in CSC1C=CNC=C1 204.4, C-H in methane, C 438.0; formed C-C in CC1C=CNC=C1 257.0, S-H in methanethiol, CS 360.3; ΔH 642.4 - 617.3 = 25.1 kJ/mol